# Reaction enthalpies from bond strengths (calculated, gas phase, 298.15 K, bond dissociation enthalpies in kJ/mol, ±2 kJ/mol)

c1cc(C2CS2)ccn1 + chlorine (ClCl) -> Clc1ccncc1 + ClC1CS1; broken C-C in c1cc(C2CS2)ccn1 433.1, Cl-Cl in chlorine (ClCl) 242.0; formed C-Cl in Clc1ccncc1 401.6, C-Cl in ClC1CS1 348.5; ΔH 675.1 - 750.1 = -75.0 kJ/mol

N#Cc1cnc(OC(=O)C2CCCC(F)N2)[nH]1 + hydrogen ([H][H]) -> O=CC1CCCC(F)N1 + N#Cc1cnc(O)[nH]1; broken C-O in N#Cc1cnc(OC(=O)C2CCCC(F)N2)[nH]1 282.2, H-H in hydrogen ([H][H]) 435.4; formed C-H in O=CC1CCCC(F)N1 377.3, O-H in N#Cc1cnc(O)[nH]1 339.0; ΔH 717.6 - 716.3 = 1.3 kJ/mol

O=C(O)CC(=O)OC(=O)O + water (O) -> O=C(O)O + malonic acid (O=C(O)CC(=O)O); broken C-O in O=C(O)CC(=O)OC(=O)O 397.0, O-H in water (O) 496.4; formed C-O in O=C(O)O 465.2, O-H in malonic acid (O=C(O)CC(=O)O) 465.2; ΔH 893.4 - 930.4 = -37.0 kJ/mol

O=C(O)c1nccc(Cl)n1 + water (O) -> hydrogen peroxide (OO) + O=Cc1nccc(Cl)n1; broken O-C in O=C(O)c1nccc(Cl)n1 457.9, O-H in water (O) 496.4; formed O-O in hydrogen peroxide (OO) 209.5, C-H in O=Cc1nccc(Cl)n1 383.2; ΔH 954.3 - 592.7 = 361.6 kJ/mol

CC(CN)CC(F)(F)F + hydrogen chloride (Cl) -> chloromethane (CCl) + NCCCC(F)(F)F; broken C-C in CC(CN)CC(F)(F)F 373.8, Cl-H in hydrogen chloride (Cl) 431.1; formed C-Cl in chloromethane (CCl) 349.7, C-H in NCCCC(F)(F)F 420.7; ΔH 804.9 - 770.4 = 34.5 kJ/mol